A distorted molecule: calculated positions (bohr) and forces (hartree/bohr, ±0.00018); atoms in the order of the SMILES, hydrogens last

OCC/N=C/C=C/Oc1ccccc1:

Energy above the relaxed shape: 0.0254 hartree

Positions:
O1 3.523 -10.557 0.455
C2 2.734 -9.375 2.712
C3 3.666 -6.664 2.834
N4 2.737 -5.330 0.624
C5 1.634 -3.219 0.981
C6 0.629 -1.735 -1.089
C7 -0.539 0.456 -0.625
O8 -1.612 1.824 -2.504
C9 -2.108 4.336 -2.034
C10 -0.599 5.804 -0.468
C11 -1.206 8.342 -0.125
C12 -3.327 9.635 -1.316
C13 -4.740 7.908 -2.943
C14 -4.169 5.371 -3.290
H15 3.210 -9.352 -0.872
H16 0.669 -9.397 2.873
H17 3.513 -10.466 4.272
H18 3.071 -5.770 4.608
H19 5.726 -6.677 2.752
H20 1.414 -2.431 2.885
H21 0.841 -2.436 -2.995
H22 -0.770 1.201 1.269
H23 1.050 5.005 0.433
H24 -0.037 9.494 1.093
H25 -3.727 11.370 -1.078
H26 -6.343 8.718 -3.914
H27 -5.286 4.179 -4.511

Forces:
O1 0.0003 -0.0001 -0.0003
C2 -0.0010 0.0003 0.0002
C3 -0.0003 0.0000 -0.0003
N4 0.0003 -0.0003 0.0004
C5 -0.0002 0.0003 -0.0003
C6 0.0002 -0.0001 0.0003
C7 0.0005 -0.0004 0.0006
O8 -0.0007 0.0015 -0.0004
C9 0.0002 -0.0017 -0.0004
C10 -0.0063 0.0059 -0.0027
C11 -0.0272 0.0389 -0.0082
C12 0.0502 -0.2135 -0.0291
C13 0.0077 0.0421 0.0192
C14 0.0037 0.0071 0.0048
H15 0.0000 0.0000 0.0000
H16 0.0006 0.0000 -0.0001
H17 0.0001 -0.0001 0.0002
H18 -0.0001 -0.0001 -0.0001
H19 0.0003 0.0000 -0.0001
H20 0.0000 0.0000 0.0001
H21 0.0000 -0.0001 0.0000
H22 0.0000 0.0001 0.0001
H23 -0.0002 0.0012 0.0003
H24 0.0037 -0.0027 0.0018
H25 -0.0285 0.1238 0.0170
H26 -0.0025 -0.0032 -0.0029
H27 -0.0006 0.0011 0.0000